# Calculated acidities (gas phase, 298.15 K, ±2 kJ/mol)

## OC1C=CNC=C1

| ion formed | atom | deprotonation enthalpy (kJ/mol) |
| --- | --- | --- |
| OC1C=C[N-]C=C1 | N | 1479 |
| [O-]C1C=CNC=C1 | O | 1586 |

## C=CC(N)C(=O)OCC1CC1

| ion formed | atom | deprotonation enthalpy (kJ/mol) |
| --- | --- | --- |
| C=C[C-](N)C(=O)OCC1CC1 | C | 1482 |
| C=CC([NH-])C(=O)OCC1CC1 | N | 1610 |

## CN(c1ccc2cnsc2c1)C12NCOC1CCCO2

| ion formed | atom | deprotonation enthalpy (kJ/mol) |
| --- | --- | --- |
| CN(c1ccc2cnsc2c1)C12[N-]COC1CCCO2 | N | 1504 |

## CC(C)CC(=O)OCC(F)(F)F

| ion formed | atom | deprotonation enthalpy (kJ/mol) |
| --- | --- | --- |
| CC(C)[CH-]C(=O)OCC(F)(F)F | C | 1509 |

## N#CCC=CC(=O)OCc1ccncc1

| ion formed | atom | deprotonation enthalpy (kJ/mol) |
| --- | --- | --- |
| N#C[CH-]C=CC(=O)OCc1ccncc1 | C | 1378 |

## SC1CCCC(S)C1

| ion formed | atom | deprotonation enthalpy (kJ/mol) |
| --- | --- | --- |
| [S-]C1CCCC(S)C1 | S | 1448 |